## Calculated reaction enthalpies from bond strengths (gas phase, 298.15 K, bond dissociation enthalpies in kcal/mol, from a machine-learned potential, ±0.5 kcal/mol)

COCOCCC#N + N → N#CCCN + COCO
Broken: C-O in COCOCCC#N 86.4, N-H in N 107.2
Formed: C-N in N#CCCN 87.4, O-H in COCO 105.0
ΔH = 193.6 - 192.4 = 1.2 kcal/mol

CCCCCCSC + CCl → CCCCCC(C)SC + Cl
Broken: C-H in CCCCCCSC 92.6, C-Cl in CCl 83.6
Formed: C-C in CCCCCC(C)SC 82.1, H-Cl in Cl 103.0
ΔH = 176.2 - 185.1 = -8.9 kcal/mol